Calculated tautomeric equilibria (isolated molecules, 298.15 K, ±0.4 kcal/mol):

tautomer A: tautomer B; ΔH (A to B) (kcal/mol); ΔG (A to B) (kcal/mol); B at equilibrium (%)
- C=CC(CO)SC=CO: C=CC(CO)SCC=O; -3.8; -4.0; >99
- C=CCSC=CC(C)=O: C=CCSC=CC(=C)O; 12.2; 12.8; <1
- C=CCSC=CN: C=CCSCC=N; 1.9; 1.8; 5